Enthalpies of homolysis, computed (gas phase, 298.15 K, ±2 kJ/mol):

**CCC(C)=CCN**

bond: radicals formed | enthalpy of homolysis (kJ/mol)
- C-C: [CH3] + [CH2]C(C)=CCN | 314
- C-C: [CH2]C + C[C]=CCN | 403
- C-C: CC[C]=CCN + [CH3] | 408
- C-C: [CH]=C(C)CC + [CH2]N | 386
- C-N: [CH2]C=C(C)CC + [NH2] | 290
- C-H: [CH2]CC(C)=CCN + [H] | 424
- C-H: C[CH]C(C)=CCN + [H] | 357
- C-H: [CH2]C(=CCN)CC + [H] | 366
- C-H: CCC(C)=[C]CN + [H] | 452
- C-H: CCC(C)=C[CH]N + [H] | 326
- N-H: CCC(C)=CC[NH] + [H] | 419

**N#CC1CN(O)CCO1**

- C-C: [C]#N + ON1C[CH]OCC1 | 476
- N-O: N#CC1C[N]CCO1 + [OH] | 264
- C-H: N#C[C]1CN(O)CCO1 + [H] | 370
- C-H: N#CC1[CH]N(O)CCO1 + [H] | 407
- O-H: N#CC1CN([O])CCO1 + [H] | 319
- C-H: N#CC1CN(O)[CH]CO1 + [H] | 402
- C-H: N#CC1CN(O)C[CH]O1 + [H] | 412

**N#CCC=CC(=O)CO**

- C-C: [C]#N + [CH2]C=CC(=O)CO | 427
- C-C: [CH2]C#N + [CH]=CC(=O)CO | 393
- C-C: [CH]=CCC#N + O=[C]CO | 418
- C-C: N#CCC=C[C]=O + [CH2]O | 348
- C-O: [CH2]C(=O)C=CCC#N + [OH] | 374
- C-H: N#C[CH]C=CC(=O)CO + [H] | 336
- C-H: N#CC[C]=CC(=O)CO + [H] | 464
- C-H: N#CCC=[C]C(=O)CO + [H] | 468
- C-H: N#CCC=CC(=O)[CH]O + [H] | 331
- O-H: N#CCC=CC(=O)C[O] + [H] | 456

**CN(C)C1COCO1**

- C-N: [CH3] + C[N]C1COCO1 | 340
- C-N: C[N]C + [CH]1COCO1 | 342
- C-H: [CH2]N(C)C1COCO1 + [H] | 394
- C-H: CN(C)[C]1COCO1 + [H] | 397
- C-H: CN(C)C1[CH]OCO1 + [H] | 399
- C-H: CN(C)C1CO[CH]O1 + [H] | 390